**Calculated conformers of CS(=O)(=O)c1cnc(OC(F)(F)F)c(B(O)OC#N)c1 (isolated molecules, atoms numbered as in the SMILES, hydrogens last, ±0.1 kcal/mol)**

conformer,shape,relative energy (kcal/mol)
1,C1-S2-C5-C6 -93°; N7-C8-O9-C10 -2°; C8-O9-C10-F11 63°; C8-C14-B15-O16 0°; C14-B15-O16-H25 0°,0.00
2,C1-S2-C5-C6 -91°; N7-C8-O9-C10 -1°; C8-O9-C10-F11 63°; C8-C14-B15-O16 178°; C14-B15-O16-H25 179°,2.08